**Conformers, computed (gas phase, atoms numbered as in the SMILES, hydrogens last, machine-learned potential, ±0.1 kcal/mol)**

**CO[C@@H]1CSC[C@H]1/N=C(/P(C)C)C1(S(N)(=O)=O)CCCC1**

conformer: shape, ΔE (kcal/mol)
- 1: C1-O2-C3-C4 -72°; C6-C7-N8-C9 -116°; N8-C9-P10-C11 -76°; N8-C9-C13-S14 -75°; C9-C13-S14-N15 -24°; hydrogen bond N15-H···O2 2.00 Å, 0.00
- 2: C1-O2-C3-C4 -73°; C6-C7-N8-C9 -125°; N8-C9-P10-C11 -8°; N8-C9-C13-S14 77°; C9-C13-S14-N15 62°, 0.48
- 3: C1-O2-C3-C4 -73°; C6-C7-N8-C9 -124°; N8-C9-P10-C11 -11°; N8-C9-C13-S14 80°; C9-C13-S14-N15 -179°, 1.40
- 4: C1-O2-C3-C4 -81°; C6-C7-N8-C9 -118°; N8-C9-P10-C11 50°; N8-C9-C13-S14 -83°; C9-C13-S14-N15 -172°, 2.42
- 5: C1-O2-C3-C4 -68°; C6-C7-N8-C9 -123°; N8-C9-P10-C11 51°; N8-C9-C13-S14 82°; C9-C13-S14-N15 171°, 2.97

**CO[C@@H]1CSC[C@H]1/N=C(\P(C)C)C1(S(N)(=O)=O)CCCC1**

- 1: C1-O2-C3-C4 -164°; C6-C7-N8-C9 -130°; N8-C9-P10-C11 -80°; N8-C9-C13-S14 13°; C9-C13-S14-N15 -64°, 0.00
- 2: C1-O2-C3-C4 -159°; C6-C7-N8-C9 -113°; N8-C9-P10-C11 -66°; N8-C9-C13-S14 89°; C9-C13-S14-N15 -73°, 0.54
- 3: C1-O2-C3-C4 -77°; C6-C7-N8-C9 -136°; N8-C9-P10-C11 -161°; N8-C9-C13-S14 -24°; C9-C13-S14-N15 66°, 1.57
- 4: C1-O2-C3-C4 -71°; C6-C7-N8-C9 -111°; N8-C9-P10-C11 -57°; N8-C9-C13-S14 -12°; C9-C13-S14-N15 57°; hydrogen bond N15-H···N8 2.10 Å, 2.04
- 5: C1-O2-C3-C4 -146°; C6-C7-N8-C9 -115°; N8-C9-P10-C11 -81°; N8-C9-C13-S14 105°; C9-C13-S14-N15 -179°, 2.24